# Calculated conformers of C=CC/C=C/OCCc1ccccc1 (isolated molecules, atoms numbered as in the SMILES, hydrogens last, from a machine-learned potential, ±0.1 kcal/mol)

conformer: shape | energy above the lowest (kcal/mol)
1: C1-C2-C3-C4 -119°; C2-C3-C4-C5 -117°; C4-C5-O6-C7 0°; C5-O6-C7-C8 -180°; O6-C7-C8-C9 -180° | 0.00
2: C1-C2-C3-C4 -119°; C2-C3-C4-C5 -119°; C4-C5-O6-C7 -2°; C5-O6-C7-C8 -179°; O6-C7-C8-C9 66° | 0.38
3: C1-C2-C3-C4 117°; C2-C3-C4-C5 119°; C4-C5-O6-C7 2°; C5-O6-C7-C8 80°; O6-C7-C8-C9 -180° | 0.93
4: C1-C2-C3-C4 -10°; C2-C3-C4-C5 116°; C4-C5-O6-C7 3°; C5-O6-C7-C8 79°; O6-C7-C8-C9 -180° | 0.96
5: C1-C2-C3-C4 -123°; C2-C3-C4-C5 117°; C4-C5-O6-C7 -1°; C5-O6-C7-C8 -177°; O6-C7-C8-C9 67° | 1.07